# Conformers of CN(C)c1ccncc1C(F)(F)F (calculated, isolated molecules, atoms numbered as in the SMILES, hydrogens last, ±0.1 kcal/mol)

conformer	shape	ΔE (kcal/mol)
1	C1-N2-C4-C5 135°; C8-C9-C10-F11 146°	0.00
2	C1-N2-C4-C5 96°; C8-C9-C10-F11 115°	1.15